Conformers, calculated (gas phase, atoms numbered as in the SMILES, hydrogens last, ±0.004 eV)

FC(F)(F)CC[C@H](Cl)CCl:

conformer: shape, ΔE (eV)
1: F1-C2-C5-C6 60°; C2-C5-C6-C7 -176°; C5-C6-C7-Cl8 -64°; C6-C7-C9-Cl10 -67°, 0.000
2: F1-C2-C5-C6 60°; C2-C5-C6-C7 -177°; C5-C6-C7-Cl8 66°; C6-C7-C9-Cl10 -59°, 0.014
3: F1-C2-C5-C6 -53°; C2-C5-C6-C7 -70°; C5-C6-C7-Cl8 -62°; C6-C7-C9-Cl10 -66°, 0.023
4: F1-C2-C5-C6 -60°; C2-C5-C6-C7 -176°; C5-C6-C7-Cl8 -63°; C6-C7-C9-Cl10 57°, 0.062
5: F1-C2-C5-C6 180°; C2-C5-C6-C7 -176°; C5-C6-C7-Cl8 -62°; C6-C7-C9-Cl10 -172°, 0.062

FC(F)(F)CC[C@H](Cl)Oc1ccccc1:

1: F1-C2-C5-C6 -62°; C2-C5-C6-C7 175°; C5-C6-C7-Cl8 64°; C6-C7-O9-C10 -160°; C7-O9-C10-C11 169°, 0.000
2: F1-C2-C5-C6 -61°; C2-C5-C6-C7 177°; C5-C6-C7-Cl8 -177°; C6-C7-O9-C10 -163°; C7-O9-C10-C11 172°, 0.017
3: F1-C2-C5-C6 172°; C2-C5-C6-C7 66°; C5-C6-C7-Cl8 177°; C6-C7-O9-C10 -161°; C7-O9-C10-C11 -12°, 0.025
4: F1-C2-C5-C6 -60°; C2-C5-C6-C7 -175°; C5-C6-C7-Cl8 -62°; C6-C7-O9-C10 -163°; C7-O9-C10-C11 173°, 0.027
5: F1-C2-C5-C6 -180°; C2-C5-C6-C7 179°; C5-C6-C7-Cl8 -177°; C6-C7-O9-C10 -165°; C7-O9-C10-C11 -109°, 0.066

FC(F)(F)CC[C@H](Cl)c1ccco1:

1: F1-C2-C5-C6 -61°; C2-C5-C6-C7 179°; C5-C6-C7-Cl8 -178°; C6-C7-C9-C10 -133°, 0.000
2: F1-C2-C5-C6 174°; C2-C5-C6-C7 71°; C5-C6-C7-Cl8 179°; C6-C7-C9-C10 -130°, 0.002
3: F1-C2-C5-C6 60°; C2-C5-C6-C7 -178°; C5-C6-C7-Cl8 -62°; C6-C7-C9-C10 -134°, 0.003
4: F1-C2-C5-C6 -174°; C2-C5-C6-C7 -70°; C5-C6-C7-Cl8 -59°; C6-C7-C9-C10 -130°, 0.011
5: F1-C2-C5-C6 -180°; C2-C5-C6-C7 -176°; C5-C6-C7-Cl8 61°; C6-C7-C9-C10 -120°, 0.029

FC(F)(F)OCC[C@H](S)Cl:

1: F1-C2-O5-C6 -62°; C2-O5-C6-C7 179°; O5-C6-C7-C8 59°; C6-C7-C8-S9 -174°; C7-C8-S9-H16 -56°, 0.000
2: F1-C2-O5-C6 -180°; C2-O5-C6-C7 -179°; O5-C6-C7-C8 -60°; C6-C7-C8-S9 -62°; C7-C8-S9-H16 -60°, 0.013
3: F1-C2-O5-C6 -176°; C2-O5-C6-C7 102°; O5-C6-C7-C8 60°; C6-C7-C8-S9 -174°; C7-C8-S9-H16 175°, 0.035
4: F1-C2-O5-C6 177°; C2-O5-C6-C7 168°; O5-C6-C7-C8 -57°; C6-C7-C8-S9 -59°; C7-C8-S9-H16 79°, 0.054
5: F1-C2-O5-C6 -60°; C2-O5-C6-C7 179°; O5-C6-C7-C8 173°; C6-C7-C8-S9 -174°; C7-C8-S9-H16 -55°, 0.060

FC(F)(F)c1ccc([C@H](Cl)CCCCl)cc1:

1: F1-C2-C5-C6 -79°; C7-C8-C9-Cl10 51°; C8-C9-C11-C12 -179°; C9-C11-C12-C13 49°; C11-C12-C13-Cl14 56°, 0.000
2: F1-C2-C5-C6 -150°; C7-C8-C9-Cl10 61°; C8-C9-C11-C12 -60°; C9-C11-C12-C13 -179°; C11-C12-C13-Cl14 65°, 0.036
3: F1-C2-C5-C6 153°; C7-C8-C9-Cl10 -112°; C8-C9-C11-C12 -56°; C9-C11-C12-C13 -54°; C11-C12-C13-Cl14 -55°, 0.038
4: F1-C2-C5-C6 154°; C7-C8-C9-Cl10 -115°; C8-C9-C11-C12 -61°; C9-C11-C12-C13 -179°; C11-C12-C13-Cl14 -64°, 0.038
5: F1-C2-C5-C6 -86°; C7-C8-C9-Cl10 -118°; C8-C9-C11-C12 -174°; C9-C11-C12-C13 177°; C11-C12-C13-Cl14 64°, 0.047

FC(F)[C@H](Cl)CCCc1ccccc1:

1: F1-C2-C4-Cl5 -170°; C2-C4-C6-C7 -174°; C4-C6-C7-C8 177°; C6-C7-C8-C9 -64°; C7-C8-C9-C10 -74°, 0.000
2: F1-C2-C4-Cl5 -171°; C2-C4-C6-C7 -173°; C4-C6-C7-C8 81°; C6-C7-C8-C9 -63°; C7-C8-C9-C10 110°, 0.003
3: F1-C2-C4-Cl5 71°; C2-C4-C6-C7 179°; C4-C6-C7-C8 55°; C6-C7-C8-C9 55°; C7-C8-C9-C10 -118°, 0.004
4: F1-C2-C4-Cl5 -170°; C2-C4-C6-C7 -171°; C4-C6-C7-C8 180°; C6-C7-C8-C9 63°; C7-C8-C9-C10 -105°, 0.007
5: F1-C2-C4-Cl5 -64°; C2-C4-C6-C7 -175°; C4-C6-C7-C8 179°; C6-C7-C8-C9 -178°; C7-C8-C9-C10 91°, 0.021